## Computed geometry (gas phase, Å, at the energy minimum)

42
C13H21N4O2PSi
H -4.60 -0.36 2.43
H -2.34 0.43 -2.18
H 1.26 -0.57 -4.95
N -5.12 -0.20 0.43
H 0.74 -3.56 2.16
H -0.44 3.94 -2.40
C 0.17 -0.33 -3.26
N -0.27 -0.28 0.34
C 0.98 -0.86 0.32
C 0.89 -2.67 2.77
H 0.02 2.37 0.32
C 0.27 -0.41 -1.80
H 2.26 -1.37 -1.37
C 1.34 -0.94 -1.01
H 4.12 -1.37 0.74
C 2.17 0.09 2.95
H -0.80 3.94 0.45
C -3.08 0.28 -0.21
C -0.67 2.87 -2.41
C -2.02 0.67 -1.17
H 3.37 -2.97 0.64
C -4.28 -0.16 1.42
H -0.10 -2.28 3.03
O -4.31 0.09 -0.67
H 2.67 -0.19 3.88
N 1.28 -0.69 -3.95
O -0.85 0.02 -3.84
Si 1.90 -1.40 1.85
N -2.99 0.14 1.08
C 3.53 -2.11 1.29
H 2.16 -0.82 -3.50
H -1.04 2.59 -3.39
C -0.95 2.87 0.36
C -0.72 -0.01 -0.91
H 0.25 2.31 -2.21
H -0.86 -0.14 1.16
H 2.78 0.84 2.45
P -1.95 2.57 -1.14
H 4.12 -2.45 2.14
H 1.38 -2.97 3.69
H -1.49 2.53 1.25
H 1.22 0.56 3.22
SMILES: CP(C)[C@H](c1ncno1)c1[nH]c([Si](C)(C)C)cc1C(N)=O